Calculated deprotonation enthalpies (gas phase, 298.15 K, from a machine-learned potential, ±0.02 eV)

O=C(CS)OCO:

ion formed,atom,deprotonation enthalpy (eV)
O=C(C[S-])OCO,S,14.576
O=C([CH-]S)OCO,C,15.222

NC(=O)COc1cccc(F)c1:

ion formed,atom,deprotonation enthalpy (eV)
[NH-]C(=O)COc1cccc(F)c1,N,15.267
NC(=O)[CH-]Oc1cccc(F)c1,C,15.856

CC(C)(C)NC(C(N)=O)C(=O)O:

ion formed,atom,deprotonation enthalpy (eV)
CC(C)(C)NC(C(N)=O)C(=O)[O-],O,14.655
CC(C)(C)N[C-](C(N)=O)C(=O)O,C,14.711

OC(CF)Cc1ccc(F)cc1:

ion formed,atom,deprotonation enthalpy (eV)
[O-]C(CF)Cc1ccc(F)cc1,O,15.601

CC(=O)Nc1cc(C(N)=O)ccn1:

ion formed,atom,deprotonation enthalpy (eV)
CC(=O)[N-]c1cc(C(N)=O)ccn1,N,14.932
CC(=O)Nc1cc(C([NH-])=O)ccn1,N,15.065
[CH2-]C(=O)Nc1cc(C(N)=O)ccn1,C,15.547

NCN1CCOC(c2ccccc2)C1:

ion formed,atom,deprotonation enthalpy (eV)
[NH-]CN1CCOC(c2ccccc2)C1,N,16.711